## Geometry (calculated, gas phase, Å, at the energy minimum)

### CN[C@H]1CNCS1, C4H10N2S

17
C4H10N2S
H -1.00 -0.42 -2.08
C -1.62 -1.53 0.20
N 1.23 0.69 0.15
C 1.37 1.82 1.06
N -0.50 -1.83 -0.65
H 0.75 -0.71 -1.93
H -0.35 1.50 -0.88
H 1.47 -0.16 0.65
H 2.38 1.84 1.46
H 0.30 -2.10 -0.09
C -0.19 -0.61 -1.38
H 0.66 1.80 1.89
S -1.42 0.19 0.85
H -2.54 -1.56 -0.38
C -0.09 0.56 -0.39
H 1.22 2.75 0.50
H -1.69 -2.23 1.03

Rotational constants (GHz): 3.647, 1.784, 1.384

### CN[C@H]1CNS[C@]1(F)N(N)C#N, C5H10FN5S

22
C5H10FN5S
C -0.67 0.29 0.26
C -1.84 -0.65 -0.03
N 2.74 -1.10 1.23
C 1.77 0.98 1.44
N -1.55 -1.93 0.60
H -1.95 -0.82 -1.10
N 1.55 -0.33 1.19
N -0.70 1.51 -0.49
S 0.04 -2.33 0.14
N 1.86 2.11 1.67
F 1.27 -0.37 -1.08
H -1.90 1.16 -2.17
H -0.19 0.79 -2.45
C -0.88 1.46 -1.93
H -1.60 -1.84 1.61
H 0.07 2.12 -0.23
H 2.48 -2.02 1.56
H -2.77 -0.24 0.36
C 0.62 -0.60 0.13
H -0.72 0.55 1.32
H 3.12 -1.18 0.29
H -0.75 2.46 -2.32

Rotational constants (GHz): 0.995, 0.877, 0.602

### CN[C@H]1CO[C@@H](C(=O)[C@H]2CSC[C@](CC#N)(C(C)(C)C)C2)SC1, C17H28N2O2S2

51
C17H28N2O2S2
H -0.65 -3.55 1.26
N 1.46 2.90 0.38
O -3.49 0.89 -1.88
H 2.30 -3.72 -0.24
H -2.21 -0.27 0.67
H 2.30 -0.69 1.88
C 2.22 -1.08 -0.68
H 1.10 1.96 0.27
H 2.40 4.08 1.82
C -0.10 3.53 -1.35
H -1.03 -2.94 -1.99
H -2.93 -1.84 -1.84
C -0.67 -0.71 -0.76
H 0.73 3.51 -2.05
N 0.12 -5.57 -0.81
H -4.09 -1.33 -0.63
C 0.40 3.83 0.05
H 0.83 4.84 0.03
C -3.05 -1.59 -0.78
O -0.70 2.24 -1.43
C 2.06 -3.14 0.66
H -0.83 4.28 -1.67
H 0.71 -2.78 -2.13
C 0.03 -4.46 -1.09
H 3.01 -2.91 1.15
C 1.34 -1.83 0.33
H 1.49 -3.78 1.33
S -1.62 2.27 1.10
H -0.46 4.09 2.05
S -2.70 -3.04 0.26
C 2.03 3.06 1.71
H 0.68 -0.10 1.52
H -1.50 4.64 0.74
C -2.14 -0.44 -0.41
H 2.31 -1.62 -1.63
C 1.29 -1.00 1.62
H -2.57 2.98 -0.99
H -0.54 -0.65 -1.84
H 3.23 -0.98 -0.27
H 1.32 2.86 2.52
H 0.90 -1.58 2.45
C -2.60 0.85 -1.07
C -0.11 -2.06 -0.24
C -0.78 3.87 1.03
H 1.86 -0.07 -0.90
H 2.87 2.38 1.82
C -1.03 -2.61 0.85
H -0.09 0.11 -0.35
C -1.90 2.16 -0.70
C -0.10 -3.04 -1.44
H -1.12 -1.91 1.67

Rotational constants (GHz): 0.351, 0.166, 0.132

### CN[C@H]1CO[C@H]([C@](C)(CF)N(C)COC)[C@@H]1OC(=O)c1cnns1, C14H23FN4O4S

47
C14H23FN4O4S
C 2.89 1.28 0.28
H -1.40 -3.48 -0.17
H -3.14 0.28 -0.16
C -0.89 -0.19 1.71
H 1.25 -1.38 0.76
C -2.21 -2.88 0.25
H 1.29 2.78 -1.20
N -2.05 -1.51 -0.07
C -2.50 -4.47 1.94
N 4.80 2.23 3.52
C -3.26 -0.74 0.20
H -1.57 0.65 1.68
H -4.08 -1.20 -0.34
H -1.26 -0.92 2.43
F 0.61 -2.45 -0.81
H 1.69 1.70 2.96
N 3.56 2.13 3.85
O 3.56 1.29 -0.72
O -2.28 -3.11 1.66
S 5.06 1.91 1.90
O 1.59 0.96 0.34
H 2.32 1.56 -3.01
H 0.18 3.27 -4.05
C -0.71 2.15 -1.74
H -3.44 -4.81 1.51
H -2.54 -4.58 3.02
H 0.08 0.17 2.04
C 1.00 0.66 -0.95
H -1.02 3.18 -1.55
C -0.79 -0.85 0.33
H -3.15 -3.22 -0.20
C -0.43 0.15 -0.78
O -1.20 1.34 -0.69
C 3.42 1.62 1.62
H -1.12 1.81 -2.70
C 0.34 -1.87 0.43
H 1.73 2.92 -4.82
H 1.64 -0.05 -1.47
N 1.34 1.81 -3.09
H -1.69 -5.10 1.54
H -0.66 -0.35 -1.73
C 0.82 1.96 -1.75
C 2.75 1.80 2.80
H 1.67 3.91 -3.34
C 1.23 3.05 -3.86
H 0.08 -2.66 1.13
H -3.53 -0.71 1.26

Rotational constants (GHz): 0.280, 0.141, 0.108

### CN[C@H]1CO[C@H]([C@@](C)(CF)N(C)COC)[C@H]1OC(=O)c1cnns1, C14H23FN4O4S

47
C14H23FN4O4S
H 2.63 -0.65 2.47
C -0.22 -1.87 1.11
C 2.06 -0.96 1.60
C -0.50 -0.02 -0.73
H -2.28 -2.39 0.89
F 0.04 -3.83 2.46
H -0.45 -3.93 0.51
H -2.05 -0.76 1.53
N -0.30 -0.09 -3.18
C -1.67 -1.78 1.55
H 0.97 -1.59 -0.68
O -0.88 -2.30 -1.21
H -0.72 3.05 2.13
H 1.23 -3.48 0.88
H -2.77 -1.42 -1.22
S 3.25 2.24 -0.62
C -1.23 -0.15 -2.07
O 0.67 0.80 -0.78
H 2.46 -1.91 1.27
H -1.96 0.64 -2.19
H -1.78 -2.16 2.57
N 3.07 4.70 -0.52
H -0.76 -0.31 3.27
H -1.17 0.40 0.02
C 0.19 -3.34 1.17
H -1.47 1.94 3.29
O -0.07 1.15 1.99
H -0.21 -0.05 -5.26
H 0.34 -0.87 -3.14
C 1.79 4.24 -0.60
H -1.55 0.85 -4.55
H 0.97 4.94 -0.61
H 0.91 0.21 3.53
C 0.43 2.11 -0.73
C -0.08 -1.45 -0.38
H -2.16 -2.02 -2.78
H 2.22 -0.22 0.81
N 0.67 -1.10 1.99
H 0.20 2.48 3.55
N 3.96 3.76 -0.52
C 1.69 2.88 -0.66
H -1.63 -0.92 -4.66
C -0.54 2.21 2.79
C -1.88 -1.51 -1.85
O -0.66 2.62 -0.74
C -0.96 -0.07 -4.48
C 0.17 -0.03 2.77

Rotational constants (GHz): 0.299, 0.175, 0.138

### CN[C@H]1CO[C@@H]([C@](C)(CF)N(C)COC)[C@H]1OC(=O)c1cnns1, C14H23FN4O4S

47
C14H23FN4O4S
H -1.84 -3.02 -4.15
N 0.62 -3.34 3.49
C 1.15 -2.23 1.38
C 1.21 -1.49 0.10
H 0.85 -0.41 -1.99
C -1.19 -1.14 -2.34
H -1.40 2.02 1.83
H 2.90 1.87 -0.48
H -3.06 -3.08 -2.88
H -2.36 1.13 0.65
F -0.61 4.04 0.67
H -1.85 -4.36 -3.01
O -0.02 -1.08 -0.26
O 1.43 0.54 2.20
H 2.32 2.31 1.65
C -0.87 3.23 -0.42
H -2.72 -0.93 -0.82
N 1.88 -3.41 3.20
H -1.16 -2.87 -1.31
H 1.94 3.35 -0.67
H 0.63 2.43 2.18
H 1.67 1.95 -1.72
S -0.24 -2.51 2.31
C 1.34 1.82 1.60
H 0.95 1.21 4.11
H -1.08 -0.84 -3.38
O 2.22 -1.31 -0.52
H -0.31 1.57 -2.24
H -0.29 3.62 -1.26
H -0.97 0.35 1.44
O -2.13 0.88 -1.66
C -0.72 0.99 -1.41
C -0.46 1.79 -0.10
C 2.21 -2.80 2.03
H 1.75 -0.37 3.98
C -0.13 -0.41 -1.52
H 2.69 1.12 3.76
H 3.23 -2.80 1.69
H -1.93 3.28 -0.65
C -2.01 -3.29 -3.11
C 1.91 2.25 -0.70
H -3.33 -0.56 -2.46
N 0.96 1.67 0.23
C -1.35 1.28 1.03
C -2.47 -0.50 -1.79
C 1.72 0.64 3.58
N -1.06 -2.58 -2.27

Rotational constants (GHz): 0.267, 0.220, 0.147